**Geometry, computed (isolated molecules, Å, at the energy minimum)**

21
C8H10FNO
F -2.8382 -0.4637 1.1606
H 1.1330 -2.0786 -0.6773
C 0.9989 0.6053 -2.1622
C 0.9121 -1.1235 -0.2057
H -0.8581 -1.9201 0.7529
C -1.9073 0.2768 1.8813
N 2.9574 1.8707 -0.9693
H 0.3627 1.3291 -2.6703
H -1.8907 -0.1175 2.8963
H 1.8573 -0.6750 0.1078
O -1.0452 1.8342 -0.4805
C -0.5600 0.1584 1.2164
C -0.5607 0.7735 -0.1791
H 0.1580 0.7472 1.7980
H -0.6111 -0.7088 -1.6692
H 0.4742 -1.6583 1.8787
C -0.0273 -1.2585 1.0005
C 2.0992 1.3279 -1.5220
C 0.1723 -0.1620 -1.1346
H -2.2418 1.3126 1.8860
H 1.4154 -0.0697 -2.9084

Structure: N#CC[C@H]1CC[C@H](CF)C1=O

23
C8H12N2O
H -1.3068 0.3987 1.5927
C 0.0071 -0.1117 -0.8397
N 3.6058 -1.2450 -0.5980
C -0.2414 0.5734 1.4368
C 1.2160 -2.3169 -0.5552
H 1.5965 -0.5649 1.5043
O -0.1255 -0.1479 -2.0398
C 0.5242 -0.7566 1.4229
H -2.3916 0.9894 -1.4820
N -2.3631 1.5001 -0.6088
H 1.2547 -3.2397 0.0221
H 0.9175 -2.5626 -1.5740
H 0.1137 1.2511 2.2103
H -0.7649 -1.8371 0.0748
C 0.2092 -1.3392 0.0461
H 0.9704 1.5672 -0.0383
H -1.1436 2.9417 0.2718
C 2.5604 -1.7385 -0.5949
C -0.0343 1.1324 0.0294
C -1.0563 2.1429 -0.4647
H -0.6936 2.5890 -1.3946
H 0.2395 -1.4216 2.2356
H -3.0938 2.1957 -0.6568

Structure: N#CC[C@H]1CC[C@H](CN)C1=O

19
C7H9NOS
C -0.8573 -0.3498 0.1935
O -0.6515 2.0230 0.6738
H 2.4069 -1.2260 0.2157
S 2.1977 1.4791 1.9450
C -0.1253 0.9531 0.5092
H 1.3510 -1.1975 1.6294
H 0.4686 -1.1661 -1.3006
N -1.1264 0.5644 -3.1293
C 1.4606 -0.8532 0.5990
H 1.5909 2.6608 1.7733
C 1.3702 0.6716 0.5605
H -2.6124 -1.0433 -0.8719
H -1.2709 -0.6876 1.1495
H 1.7810 1.0399 -0.3841
H 0.0010 -2.3486 -0.0775
C -2.0218 -0.1340 -0.7691
C -1.5483 0.2645 -2.0955
H -2.6691 0.6527 -0.3826
C 0.2552 -1.3033 -0.2384

Structure: N#CC[C@H]1CC[C@H](S)C1=O

30
C13H14N2O
C 3.8389 -1.0834 -1.8058
C 0.2903 1.5189 0.2932
C 3.0202 -0.8480 -0.6176
H -3.2442 -1.3449 -0.9145
C -0.8527 0.5588 0.5732
C 2.3802 0.5346 -0.6497
H 1.0226 2.8581 -1.2208
C 0.4848 1.9096 -1.1732
N 4.4709 -1.2370 -2.7617
C -2.6585 -0.9051 -0.1176
C -2.9399 -1.2336 1.2066
H 1.8399 1.0837 -2.7000
H -4.3118 -2.0679 2.4461
N -3.9331 -2.1630 1.5188
C 1.6065 0.8129 0.6369
H 0.1844 2.3841 0.9480
H -0.4522 2.0420 -1.7089
H -4.6638 -2.2358 0.8310
H -0.5382 0.6437 2.6933
C -2.1599 -0.6593 2.2143
H -1.4484 0.2076 -1.4659
C -1.1363 0.2182 1.8989
H 3.6379 -0.9488 0.2738
H 2.2471 -1.6161 -0.5706
C -1.6287 -0.0226 -0.4254
H -2.3584 -0.9058 3.2494
H 0.7801 -0.1010 -1.9402
C 1.3693 0.8008 -1.7612
O 1.9828 0.5074 1.7408
H 3.1702 1.2920 -0.6911

Structure: N#CC[C@H]1CC[C@@H](c2ccc(N)cc2)C1=O

25
C11H11NOS
H 0.2561 3.1704 -3.9970
H -2.0698 0.2807 -0.3960
H -2.5046 -1.4551 1.2916
C 0.1256 -3.0412 1.1352
H -1.0148 -2.2146 -0.4670
C -1.4994 0.3451 0.5338
C 0.3055 1.5522 -0.8664
C 0.7652 -2.6396 2.3888
N 1.2418 -2.2762 3.3776
H 0.4916 0.9070 1.1266
C -0.0197 0.5801 0.2137
C 1.3092 2.4792 -0.8829
C -1.5125 -1.0108 1.2474
H 0.8844 -3.4720 0.4828
C 0.4369 2.7966 -3.0038
H 2.1055 3.9727 -2.3135
S -0.5515 1.5541 -2.3619
O 1.5857 -1.1181 -0.5114
H 1.9751 2.6314 -0.0467
C 0.5173 -0.8346 -0.0380
H -1.1481 -0.8941 2.2705
H -1.9276 1.1476 1.1292
H -0.6136 -3.8101 1.3561
C -0.5231 -1.8475 0.4397
C 1.3848 3.1968 -2.1084

Structure: N#CC[C@H]1CC[C@H](c2cccs2)C1=O

29
C12H12BNO3
N 4.0647 4.2896 2.8493
H -2.4676 -2.1387 -0.0616
C -0.3429 -0.4185 0.4226
C -0.0729 -0.8410 -1.0277
C -1.3845 -1.2045 -1.6869
H 3.9263 1.0734 1.5115
H -3.4102 -0.9178 -0.8976
B -1.2843 -2.5002 -2.5952
H -2.2395 -4.0133 -3.3235
C 3.3225 3.5014 2.4378
C 1.0375 2.8094 1.8958
H 0.6794 3.7645 2.2512
H -0.9064 2.0914 1.3960
O -0.1316 -2.8423 -3.2193
H -2.0180 0.8765 0.0093
O -2.3991 -3.2640 -2.7444
C 0.1485 1.8602 1.4082
O 1.0171 -0.9021 -1.5536
C 1.9724 0.3494 0.9995
H -0.1880 -1.3455 0.9916
C -2.4106 -1.1645 -0.5502
H -1.5804 -0.3716 -2.3776
H 0.5842 -2.2412 -2.9717
C 0.6017 0.6231 0.9529
C 2.4012 2.5261 1.9307
C 2.8685 1.2895 1.4801
H 2.3376 -0.6033 0.6459
C -1.8417 -0.1215 0.4169
H -2.2840 -0.1644 1.4102

Structure: N#Cc1ccc([C@H]2CC[C@H](B(O)O)C2=O)cc1